Reaction enthalpies from bond strengths (calculated, gas phase, 298.15 K, bond dissociation enthalpies in kcal/mol, ±0.6 kcal/mol)

NC(=O)c1ccc2cccc(Br)c2c1 + ammonia (N) → NC(=O)c1ccc2cccc(N)c2c1 + hydrogen bromide (Br); broken C-Br in NC(=O)c1ccc2cccc(Br)c2c1 82.5, N-H in ammonia (N) 107.2; formed C-N in NC(=O)c1ccc2cccc(N)c2c1 104.5, Br-H in hydrogen bromide (Br) 87.2; ΔH 189.7 - 191.7 = -2.0 kcal/mol

NC(=O)c1ccc2cccc(C(F)(F)F)c2c1 + hydrogen ([H][H]) → NC(=O)c1ccc2ccccc2c1 + fluoroform (FC(F)F); broken C-C in NC(=O)c1ccc2cccc(C(F)(F)F)c2c1 109.8, H-H in hydrogen ([H][H]) 104.1; formed C-H in NC(=O)c1ccc2ccccc2c1 113.1, C-H in fluoroform (FC(F)F) 106.6; ΔH 213.9 - 219.7 = -5.8 kcal/mol

NC(=O)c1ccc2cccc(C3CC3)c2c1 + methane (C) → methylcyclopropane (CC1CC1) + NC(=O)c1ccc2ccccc2c1; broken C-C in NC(=O)c1ccc2cccc(C3CC3)c2c1 112.7, C-H in methane (C) 104.7; formed C-C in methylcyclopropane (CC1CC1) 98.5, C-H in NC(=O)c1ccc2ccccc2c1 113.1; ΔH 217.4 - 211.6 = 5.8 kcal/mol